# Enthalpies of isomers, calculated (isolated molecules, 298.15 K)

## C11H12OS (±1 kJ/mol)

| isomer | relative enthalpy (kJ/mol) |
| --- | --- |
| C=CC/C=C/[C@H](C=O)c1cccs1 | 0 |
| C=CC/C=C\[C@H](C=O)c1cccs1 | 2 |

## C6H10N2O (±1.7 kJ/mol)

| isomer | relative enthalpy (kJ/mol) |
| --- | --- |
| C=C[C@H]1CC(=O)N(N)C1 | 0 |
| C#CN1CCO[C@H](N)C1 | 139 |

## C11H8F4O2 (±1.1 kJ/mol)

| isomer | relative enthalpy (kJ/mol) |
| --- | --- |
| O=C(/C=C(\O)c1ccc(C(F)(F)F)cc1)CF | 0 |
| O=C(/C=C(/O)c1ccc(C(F)(F)F)cc1)CF | 58 |

## C16H16N2O4S (±4 kJ/mol)

| isomer | relative enthalpy (kJ/mol) |
| --- | --- |
| CC(=O)Nc1ccccc1NC(=O)c1ccccc1S(C)(=O)=O | 0 |
| CC(=O)NCC(=O)Nc1cccc(S(=O)(=O)c2ccccc2)c1 | 21 |
| COC(=O)[C@](C)(c1cccc(C=O)c1)[C@H](O)/C=C/c1ncsn1 | 122 |

## C5H8N2 (±0.7 kJ/mol)

| isomer | relative enthalpy (kJ/mol) |
| --- | --- |
| CCC/N=C/C#N | 0 |
| CCC/N=C\C#N | 1 |

## C10H13NOS (±1 kJ/mol)

| isomer | relative enthalpy (kJ/mol) |
| --- | --- |
| C/N=C(/COc1ccccc1)SC | 0 |
| C/N=C(\COc1ccccc1)SC | 4 |

## C7H10O2S (±0.8 kJ/mol)

| isomer | relative enthalpy (kJ/mol) |
| --- | --- |
| CC#C[C@H]1C[C@@H]1S(C)(=O)=O | 0 |
| CC#C[C@H]1C[C@H]1S(C)(=O)=O | 7 |

## C11H18N2O (±1 kJ/mol)

| isomer | relative enthalpy (kJ/mol) |
| --- | --- |
| C=C[C@H](N/C=C\NC(C)=O)C1CCC1 | 0 |
| C=C[C@H](N/C=C/NC(C)=O)C1CCC1 | 10 |